Computed conformers (isolated molecules, atoms numbered as in the SMILES, hydrogens last, from a machine-learned potential, ±0.004 eV):

C=C[C@H](C#CC)OC/C=C\CC(C)=O:

conformer: shape | relative energy (eV)
- 1: C1-C2-C3-C4 124°; C2-C3-O7-C8 -174°; C3-O7-C8-C9 67°; O7-C8-C9-C10 -107°; C9-C10-C11-C12 110° | 0.000
- 2: C1-C2-C3-C4 -118°; C2-C3-O7-C8 -174°; C3-O7-C8-C9 -177°; O7-C8-C9-C10 119°; C9-C10-C11-C12 -58° | 0.024
- 3: C1-C2-C3-C4 -1°; C2-C3-O7-C8 63°; C3-O7-C8-C9 166°; O7-C8-C9-C10 -81°; C9-C10-C11-C12 114° | 0.030
- 4: C1-C2-C3-C4 -9°; C2-C3-O7-C8 -174°; C3-O7-C8-C9 -101°; O7-C8-C9-C10 -8°; C9-C10-C11-C12 121° | 0.031
- 5: C1-C2-C3-C4 -117°; C2-C3-O7-C8 -66°; C3-O7-C8-C9 -64°; O7-C8-C9-C10 128°; C9-C10-C11-C12 -128° | 0.060

NC[C@H](Br)CCB(O)O:

- 1: H10-N1-C2-C3 59°; N1-C2-C3-Br4 -62°; C2-C3-C5-C6 178°; C3-C5-C6-B7 51°; C5-C6-B7-O8 -85° | 0.000
- 2: H10-N1-C2-C3 60°; N1-C2-C3-Br4 64°; C2-C3-C5-C6 -173°; C3-C5-C6-B7 178°; C5-C6-B7-O8 180° | 0.037
- 3: H10-N1-C2-C3 -68°; N1-C2-C3-Br4 70°; C2-C3-C5-C6 -60°; C3-C5-C6-B7 -175°; C5-C6-B7-O8 172° | 0.046

C=C(C)C[C@H](O)[C@H](O)[Si](C)(C)C:

- 1: C1-C2-C4-C5 100°; C2-C4-C5-O6 -61°; C4-C5-O6-H21 42°; C4-C5-C7-O8 -66°; C5-C7-O8-H23 71° | 0.000
- 2: C1-C2-C4-C5 -111°; C2-C4-C5-O6 -77°; C4-C5-O6-H21 -165°; C4-C5-C7-O8 177°; C5-C7-O8-H23 69°; hydrogen bond O6-H···O8 2.21 Å | 0.048
- 3: C1-C2-C4-C5 -114°; C2-C4-C5-O6 -81°; C4-C5-O6-H21 168°; C4-C5-C7-O8 60°; C5-C7-O8-H23 46° | 0.055
- 4: C1-C2-C4-C5 115°; C2-C4-C5-O6 75°; C4-C5-O6-H21 61°; C4-C5-C7-O8 -53°; C5-C7-O8-H23 78° | 0.062
- 5: C1-C2-C4-C5 15°; C2-C4-C5-O6 -172°; C4-C5-O6-H21 -166°; C4-C5-C7-O8 175°; C5-C7-O8-H23 72°; hydrogen bond O6-H···O8 2.20 Å | 0.064

COc1nc(C(=O)Nc2nncc(NN)c2C(C)(C)C)cnc1F:

- 1: C1-O2-C3-N4 2°; N4-C5-C6-O7 151°; C5-C6-N8-C9 -31°; C6-N8-C9-N10 -36°; C12-C13-N14-N15 -22° | 0.000
- 2: C1-O2-C3-N4 0°; N4-C5-C6-O7 176°; C5-C6-N8-C9 165°; C6-N8-C9-N10 -110°; C12-C13-N14-N15 132° | 0.015
- 3: C1-O2-C3-N4 156°; N4-C5-C6-O7 177°; C5-C6-N8-C9 162°; C6-N8-C9-N10 -115°; C12-C13-N14-N15 22° | 0.043
- 4: C1-O2-C3-N4 0°; N4-C5-C6-O7 171°; C5-C6-N8-C9 178°; C6-N8-C9-N10 56°; C12-C13-N14-N15 114° | 0.136

CC(=O)Nc1nn[nH]c1C(=O)Cn1nnnc1Cl:

- 1: C1-C2-N4-C5 -169°; C2-N4-C5-N6 133°; N8-C9-C10-O11 -12°; C9-C10-C12-N13 -35°; C10-C12-N13-N14 -35° | 0.000
- 2: C1-C2-N4-C5 -164°; C2-N4-C5-N6 127°; N8-C9-C10-O11 -7°; C9-C10-C12-N13 -160°; C10-C12-N13-N14 91° | 0.055
- 3: C1-C2-N4-C5 0°; C2-N4-C5-N6 -1°; N8-C9-C10-O11 179°; C9-C10-C12-N13 -59°; C10-C12-N13-N14 92°; hydrogen bond N4-H···O11 2.16 Å; hydrogen bond N8-H···N14 2.09 Å | 0.138

C#CC[C@H](CN)c1ccco1:

- 1: C2-C3-C4-C5 -62°; C3-C4-C5-N6 174°; C4-C5-N6-H18 66°; C3-C4-C7-C8 -125° | 0.000
- 2: C2-C3-C4-C5 -56°; C3-C4-C5-N6 -57°; C4-C5-N6-H18 69°; C3-C4-C7-C8 15° | 0.008
- 3: C2-C3-C4-C5 -176°; C3-C4-C5-N6 174°; C4-C5-N6-H18 180°; C3-C4-C7-C8 -125° | 0.015
- 4: C2-C3-C4-C5 54°; C3-C4-C5-N6 55°; C4-C5-N6-H18 164°; C3-C4-C7-C8 117° | 0.025
- 5: C2-C3-C4-C5 60°; C3-C4-C5-N6 171°; C4-C5-N6-H18 -61°; C3-C4-C7-C8 100° | 0.037